**Isomers of C6H7F2NO3, computed (gas phase, 298.15 K, machine-learned potential, ±0.9 kJ/mol)**

isomer: relative enthalpy (kJ/mol)
- O=C1[C@H](C(F)F)CC[C@H]1[N+](=O)[O-]: 0
- O=C1[C@@H](C(F)F)CC[C@H]1[N+](=O)[O-]: 6